A relaxed molecule: calculated positions (Å); atoms in the order of the SMILES, hydrogens last

CC(C)(C)/C=C/C=C\B(O)O:

Positions:
C1 1.739 1.117 0.708
C2 1.796 0.213 -0.517
C3 2.814 -0.907 -0.278
C4 2.237 1.032 -1.735
C5 0.467 -0.417 -0.825
C6 -0.674 -0.272 -0.133
C7 -1.892 -0.952 -0.532
C8 -3.085 -0.902 0.101
B9 -3.447 -0.123 1.397
O10 -4.701 -0.195 1.946
O11 -2.542 0.663 2.049
H12 1.033 1.935 0.564
H13 1.439 0.561 1.597
H14 2.724 1.548 0.895
H15 2.878 -1.567 -1.144
H16 2.534 -1.506 0.588
H17 3.806 -0.485 -0.100
H18 1.541 1.850 -1.924
H19 3.229 1.454 -1.569
H20 2.279 0.408 -2.628
H21 0.457 -1.063 -1.701
H22 -0.716 0.354 0.746
H23 -1.807 -1.558 -1.429
H24 -3.877 -1.488 -0.357
H25 -5.297 -0.760 1.455
H26 -2.937 1.063 2.827

Bonds of each atom but hydrogen, with their lengths:
C1: C2 1.524, H12 1.090, H13 1.091, H14 1.091
C2: C1 1.524, C3 1.532, C4 1.533, C5 1.503
C3: C2 1.532, H15 1.091, H16 1.090, H17 1.093
C4: C2 1.533, H18 1.091, H19 1.091, H20 1.090
C5: C2 1.503, C6 1.342, H21 1.088
C6: C5 1.342, C7 1.451, H22 1.080
C7: C6 1.451, C8 1.351, H23 1.086
C8: C7 1.351, B9 1.555, H24 1.086
B9: C8 1.555, O10 1.371, O11 1.365
O10: B9 1.371, H25 0.957
O11: B9 1.365, H26 0.960

Double bonds: C5=C6, C7=C8

C5=C6 E: C2 and C7 on opposite sides
C7=C8 Z: C6 and B9 on the same side